Effects of one substituent (computed, isolated molecules, 298.15 K, machine-learned potential, ±0.4 kcal/mol)

Bond dissociation enthalpy

substituent	molecule	product	bond dissociation enthalpy (kcal/mol)
2-thienyl	SCc1cccs1	[SH] + [CH2]c1cccs1	59.2
methylthio	CSCS	[CH2]SC + [SH]	67.0
amino	NCS	[CH2]N + [SH]	69.1
cyclopropyl	SCC1CC1	[SH] + [CH2]C1CC1	72.3
trifluoromethoxy	FC(F)(F)OCS	[CH2]OC(F)(F)F + [SH]	73.4
ethyl	CCCS	[CH2]CC + [SH]	74.7
isopropyl	CC(C)CS	[CH2]C(C)C + [SH]	75.0
methylsulfonyl	CS(=O)(=O)CS	[CH2]S(C)(=O)=O + [SH]	77.1

Proton affinity

substituent	molecule	product	proton affinity (kcal/mol)
fluoro	CSc1ccc(F)cn1	CSc1ccc(F)c[nH+]1	217.8
ethynyl	C#Cc1ccc(SC)nc1	C#Cc1ccc(SC)[nH+]c1	221.7
H	CSc1ccccn1 (2-methylthiopyridine)	CSc1cccc[nH+]1	223.9
methoxy	COc1ccc(SC)nc1	COc1ccc(SC)[nH+]c1	226.2
ethyl	CCc1ccc(SC)nc1	CCc1ccc(SC)[nH+]c1	227.3
hydroxymethyl	CSc1ccc(CO)cn1	CSc1ccc(CO)c[nH+]1	227.4
cyclopropyl	CSc1ccc(C2CC2)cn1	CSc1ccc(C2CC2)c[nH+]1	228.0
amino	CSc1ccc(N)cn1	CSc1ccc(N)c[nH+]1	228.3